# Calculated tautomeric equilibria (gas phase, 298.15 K, from a machine-learned potential, ±0.6 kcal/mol)

tautomer A	tautomer B	ΔH (A to B) (kcal/mol)	ΔG (A to B) (kcal/mol)	B at equilibrium (%)
CN(C)c1c[nH]c2cc(S)ccc12	CN(C)C1=CN=C2C=C(S)CC=C12	28.6	28.8	<1
CN(C)c1c[nH]c2cc(S)ccc12	CN(C)C1=CNC2=CC(=S)C=CC21	33.7	34.8	<1
CN(C)c1c[nH]c2cc(S)ccc12	CN(C)C1=CN=C2CC(S)=CC=C12	30.6	30.3	<1
CN(C)c1c[nH]c2cc(S)ccc12	CN(C)c1c[nH]c2c1C=CC(=S)C2	18.7	19.2	<1